## Conformers, calculated (gas phase, atoms numbered as in the SMILES, hydrogens last, ±0.1 kcal/mol)

### CN(CCN)C(=O)CCC#N

| conformer | shape | ΔE (kcal/mol) |
| --- | --- | --- |
| 1 | C1-N2-C3-C4 -91°; N2-C3-C4-N5 62°; C3-C4-N5-H19 75°; C1-N2-C6-O7 173°; N2-C6-C8-C9 179° | 0.00 |
| 2 | C1-N2-C3-C4 -64°; N2-C3-C4-N5 -47°; C3-C4-N5-H19 -173°; C1-N2-C6-O7 164°; N2-C6-C8-C9 -171° | 0.42 |
| 3 | C1-N2-C3-C4 -98°; N2-C3-C4-N5 58°; C3-C4-N5-H19 166°; C1-N2-C6-O7 177°; N2-C6-C8-C9 177° | 0.77 |
| 4 | C1-N2-C3-C4 -58°; N2-C3-C4-N5 -170°; C3-C4-N5-H19 81°; C1-N2-C6-O7 3°; N2-C6-C8-C9 -108° | 0.92 |
| 5 | C1-N2-C3-C4 -82°; N2-C3-C4-N5 -179°; C3-C4-N5-H19 -57°; C1-N2-C6-O7 172°; N2-C6-C8-C9 -180° | 1.06 |

### CS/C(CCCO)=N/O

| conformer | shape | ΔE (kcal/mol) |
| --- | --- | --- |
| 1 | C1-S2-C3-C4 176°; S2-C3-C4-C5 -80°; C3-C4-C5-C6 -60°; C4-C5-C6-O7 -60°; C5-C6-O7-H19 77°; hydrogen bond O7-H···O9 2.01 Å | 0.00 |
| 2 | C1-S2-C3-C4 -175°; S2-C3-C4-C5 104°; C3-C4-C5-C6 -70°; C4-C5-C6-O7 73°; C5-C6-O7-H19 -76° | 2.20 |
| 3 | C1-S2-C3-C4 180°; S2-C3-C4-C5 -104°; C3-C4-C5-C6 64°; C4-C5-C6-O7 61°; C5-C6-O7-H19 -167° | 2.28 |
| 4 | C1-S2-C3-C4 -176°; S2-C3-C4-C5 99°; C3-C4-C5-C6 179°; C4-C5-C6-O7 -60°; C5-C6-O7-H19 -61° | 2.69 |

### COC(CC(=O)O)(OC)c1cccs1

| conformer | shape | ΔE (kcal/mol) |
| --- | --- | --- |
| 1 | C1-O2-C3-C4 -178°; O2-C3-C4-C5 177°; C3-C4-C5-O6 -86°; C4-C5-O7-H20 -178°; O2-C3-O8-C9 -61° | 0.00 |
| 2 | C1-O2-C3-C4 -176°; O2-C3-C4-C5 51°; C3-C4-C5-O6 139°; C4-C5-O7-H20 9°; O2-C3-O8-C9 -67°; hydrogen bond O7-H···O2 1.77 Å | 1.07 |
| 3 | C1-O2-C3-C4 -56°; O2-C3-C4-C5 -179°; C3-C4-C5-O6 136°; C4-C5-O7-H20 8°; O2-C3-O8-C9 57°; hydrogen bond O7-H···O8 1.81 Å | 1.78 |
| 4 | C1-O2-C3-C4 51°; O2-C3-C4-C5 49°; C3-C4-C5-O6 -135°; C4-C5-O7-H20 -9°; O2-C3-O8-C9 59°; hydrogen bond O7-H···O8 1.80 Å | 1.97 |
| 5 | C1-O2-C3-C4 -178°; O2-C3-C4-C5 27°; C3-C4-C5-O6 83°; C4-C5-O7-H20 178°; O2-C3-O8-C9 -61° | 2.57 |

### C=CCc1ccc(-c2ccc(OC)cc2)o1

| conformer | shape | ΔE (kcal/mol) |
| --- | --- | --- |
| 1 | C1-C2-C3-C4 -119°; C2-C3-C4-C5 14°; C6-C7-C8-C9 179°; C10-C11-O12-C13 0° | 0.00 |
| 2 | C1-C2-C3-C4 -120°; C2-C3-C4-C5 -115°; C6-C7-C8-C9 0°; C10-C11-O12-C13 -179° | 0.07 |
| 3 | C1-C2-C3-C4 118°; C2-C3-C4-C5 -21°; C6-C7-C8-C9 -176°; C10-C11-O12-C13 -180° | 0.17 |
| 4 | C1-C2-C3-C4 -121°; C2-C3-C4-C5 -115°; C6-C7-C8-C9 -179°; C10-C11-O12-C13 -179° | 0.23 |
| 5 | C1-C2-C3-C4 122°; C2-C3-C4-C5 -110°; C6-C7-C8-C9 175°; C10-C11-O12-C13 -1° | 0.33 |

### CC(=O)C[C@H](O)Br

| conformer | shape | ΔE (kcal/mol) |
| --- | --- | --- |
| 1 | C1-C2-C4-C5 137°; C2-C4-C5-O6 58°; C4-C5-O6-H14 -41°; hydrogen bond O6-H···O3 1.89 Å | 0.00 |
| 2 | C1-C2-C4-C5 -133°; C2-C4-C5-O6 -172°; C4-C5-O6-H14 177° | 2.98 |
| 3 | C1-C2-C4-C5 115°; C2-C4-C5-O6 -65°; C4-C5-O6-H14 173° | 3.11 |
| 4 | C1-C2-C4-C5 -174°; C2-C4-C5-O6 -62°; C4-C5-O6-H14 64°; hydrogen bond O6-H···O3 2.06 Å | 3.86 |
| 5 | C1-C2-C4-C5 -50°; C2-C4-C5-O6 70°; C4-C5-O6-H14 177° | 4.70 |

14
CC(=O)C[C@H](O)Br conformer 1, 0.00 kcal/mol
C 0.243 -2.008 -0.368
C -0.403 -0.658 -0.364
O -1.157 -0.297 -1.247
C -0.085 0.266 0.797
C 0.162 1.691 0.337
O -0.877 2.252 -0.341
Br 1.837 1.652 -0.777
H 1.318 -1.871 -0.491
H 0.087 -2.502 0.592
H -0.151 -2.614 -1.178
H 0.770 -0.098 1.361
H -0.958 0.274 1.457
H 0.446 2.344 1.154
H -1.233 1.568 -0.931

14
CC(=O)C[C@H](O)Br conformer 2, 2.98 kcal/mol
C -0.984 1.520 1.234
C -0.311 0.194 1.034
O -0.525 -0.765 1.740
C 0.683 0.090 -0.112
C 0.442 -1.152 -0.928
O 1.467 -1.297 -1.838
Br -1.306 -0.965 -1.864
H -1.587 1.741 0.351
H -0.237 2.309 1.319
H -1.612 1.495 2.118
H 1.682 0.006 0.324
H 0.662 0.966 -0.757
H 0.285 -2.025 -0.301
H 1.341 -2.116 -2.323

14
CC(=O)C[C@H](O)Br conformer 3, 3.11 kcal/mol
C -0.358 -1.952 0.485
C 0.332 -0.968 -0.412
O 1.440 -1.151 -0.863
C -0.412 0.324 -0.732
C 0.358 1.473 -0.132
O 0.333 1.334 1.245
Br -0.465 3.187 -0.679
H -0.604 -1.458 1.426
H -1.298 -2.267 0.031
H 0.279 -2.813 0.663
H -0.451 0.440 -1.813
H -1.424 0.324 -0.329
H 1.368 1.531 -0.531
H 0.903 1.997 1.640

14
CC(=O)C[C@H](O)Br conformer 4, 3.86 kcal/mol
C 1.609 0.469 1.359
C 0.785 -0.210 0.303
O 1.200 -1.171 -0.316
C -0.589 0.370 0.035
C -1.381 -0.486 -0.930
O -0.779 -0.579 -2.181
Br -3.131 0.314 -1.198
H 1.785 1.507 1.071
H 1.066 0.486 2.304
H 2.556 -0.046 1.480
H -0.468 1.373 -0.383
H -1.121 0.482 0.981
H -1.589 -1.469 -0.507
H 0.057 -1.039 -2.020

### CC/N=C/CC1CC1

| conformer | shape | ΔE (kcal/mol) |
| --- | --- | --- |
| 1 | C1-C2-N3-C4 -118°; N3-C4-C5-C6 -118°; C4-C5-C6-C7 -83° | 0.00 |
| 2 | C1-C2-N3-C4 123°; N3-C4-C5-C6 -117°; C4-C5-C6-C7 -83° | 0.05 |
| 3 | C1-C2-N3-C4 -118°; N3-C4-C5-C6 -115°; C4-C5-C6-C7 79° | 0.09 |
| 4 | C1-C2-N3-C4 120°; N3-C4-C5-C6 -119°; C4-C5-C6-C7 84° | 0.18 |
| 5 | C1-C2-N3-C4 -120°; N3-C4-C5-C6 3°; C4-C5-C6-C7 159° | 0.52 |